Computed effects of one substituent (gas phase, 298.15 K, ±2 kJ/mol)

**Bond dissociation enthalpy**

| substituent | molecule | product | bond dissociation enthalpy (kJ/mol) |
| --- | --- | --- | --- |
| vinyl | C=CCNS(=O)(=O)CN | C=C[CH]NS(=O)(=O)CN + [H] | 337.3 |
| phenyl | NCS(=O)(=O)NCc1ccccc1 | NCS(=O)(=O)N[CH]c1ccccc1 + [H] | 356.2 |
| carbamoyl | NCS(=O)(=O)NCC(N)=O | NCS(=O)(=O)N[CH]C(N)=O + [H] | 359.1 |
| methylthio | CSCNS(=O)(=O)CN | CS[CH]NS(=O)(=O)CN + [H] | 386.1 |
| mercapto | NCS(=O)(=O)NCS | NCS(=O)(=O)N[CH]S + [H] | 389.6 |
| dimethylamino | CN(C)CNS(=O)(=O)CN | CN(C)[CH]NS(=O)(=O)CN + [H] | 395.2 |
| H | CNS(=O)(=O)CN | [CH2]NS(=O)(=O)CN + [H] | 398.7 |
| hydroxymethyl | NCS(=O)(=O)NCCO | NCS(=O)(=O)N[CH]CO + [H] | 399.4 |
| isopropyl | CC(C)CNS(=O)(=O)CN | CC(C)[CH]NS(=O)(=O)CN + [H] | 405.0 |
| hydroxy | NCS(=O)(=O)NCO | NCS(=O)(=O)N[CH]O + [H] | 405.0 |
| chloro | NCS(=O)(=O)NCCl | NCS(=O)(=O)N[CH]Cl + [H] | 405.3 |
| acetoxy | CC(=O)OCNS(=O)(=O)CN | CC(=O)O[CH]NS(=O)(=O)CN + [H] | 421.1 |

| substituent | molecule | product | bond dissociation enthalpy (kJ/mol) |
| --- | --- | --- | --- |
| 4-chlorophenyl | COCC(N)C(=O)NCc1ccc(Cl)cc1 | COCC(N)C([NH])=O + [CH2]c1ccc(Cl)cc1 | 358.7 |
| 4-fluorophenyl | COCC(N)C(=O)NCc1ccc(F)cc1 | COCC(N)C([NH])=O + [CH2]c1ccc(F)cc1 | 358.8 |
| dimethylamino | COCC(N)C(=O)NCN(C)C | COCC(N)C([NH])=O + [CH2]N(C)C | 388.3 |
| dimethylphosphino | COCC(N)C(=O)NCP(C)C | COCC(N)C([NH])=O + [CH2]P(C)C | 391.7 |
| carboxy | COCC(N)C(=O)NCC(=O)O | COCC(N)C([NH])=O + [CH2]C(=O)O | 394.6 |
| H | CNC(=O)C(N)COC | [CH3] + COCC(N)C([NH])=O | 405.1 |
| hydroxymethyl | COCC(N)C(=O)NCCO | COCC(N)C([NH])=O + [CH2]CO | 419.2 |

**Proton affinity**

| substituent | molecule | product | proton affinity (kJ/mol) |
| --- | --- | --- | --- |
| nitro | O=[N+]([O-])c1cnccc1CO | O=[N+]([O-])c1c[nH+]ccc1CO | 895.0 |
| methylsulfonyl | CS(=O)(=O)c1cnccc1CO | CS(=O)(=O)c1c[nH+]ccc1CO | 912.3 |
| trifluoromethyl | OCc1ccncc1C(F)(F)F | OCc1cc[nH+]cc1C(F)(F)F | 916.5 |
| fluoro | OCc1ccncc1F | OCc1cc[nH+]cc1F | 926.5 |
| carboxy | O=C(O)c1cnccc1CO | O=C(O)c1c[nH+]ccc1CO | 928.1 |
| methoxycarbonyl | COC(=O)c1cnccc1CO | COC(=O)c1c[nH+]ccc1CO | 937.3 |
| mercapto | OCc1ccncc1S | OCc1cc[nH+]cc1S | 938.9 |
| ethynyl | C#Cc1cnccc1CO | C#Cc1c[nH+]ccc1CO | 943.2 |
| vinyl | C=Cc1cnccc1CO | C=Cc1c[nH+]ccc1CO | 958.4 |
| acetamido | CC(=O)Nc1cnccc1CO | CC(=O)Nc1c[nH+]ccc1CO | 961.7 |
| methyl | Cc1cnccc1CO | Cc1c[nH+]ccc1CO | 963.7 |
| benzyl | OCc1ccncc1Cc1ccccc1 | OCc1cc[nH+]cc1Cc1ccccc1 | 969.1 |